## Reaction thermochemistry (computed, gas phase, 298.15 K, ±0.6 kcal/mol)

reaction: type; ΔH (kcal/mol); ΔG (kcal/mol); log10 K
O=C(O)CPNC(=O)CCl + hydrogen chloride, Cl ⇌ CC(=O)NPCC(=O)O + chlorine, ClCl: reverse of the chlorination of a saturated carbon; 26.8; 26.2; -19.2
COC(=O)CPNC(C)=O + water, O ⇌ CC(=O)NPCC(=O)O + methanol, CO: reverse of the esterification with methanol; 4.9; 4.6; -3.4
CCPNC(C)=O + formic acid, O=CO ⇌ CC(=O)NPCC(=O)O + methane, C: reverse of the exchange of groups with methane; -9.9; -6.7; 4.9
CC(=O)NPC(Cl)C(=O)O + hydrogen chloride, Cl ⇌ CC(=O)NPCC(=O)O + chlorine, ClCl: reverse of the chlorination of a saturated carbon; 24.6; 24.3; -17.8
CPNC(C)=O + carbon dioxide, O=C=O ⇌ CC(=O)NPCC(=O)O: reverse of the loss of carbon dioxide; 7.5; 19.3; -14.1
acetic acid, CC(=O)O + NPCC(=O)O ⇌ CC(=O)NPCC(=O)O + water, O: reverse of the hydrolysis of the C(=O)-N bond; -1.0; 1.1; -0.8
CNC(=O)CPNC(C)=O + water, O ⇌ CC(=O)NPCC(=O)O + methylamine, CN: reverse of the condensation of the acid with methylamine; 8.8; 8.8; -6.4
acetic acid, CC(=O)O + OCPBr ⇌ CC(=O)OCPBr + water, O: reverse of the hydrolysis of the C(=O)-O bond; -2.4; -1.1; 0.8
ethane, CC + O=COCPBr ⇌ CC(=O)OCPBr + methane, C: reverse of the exchange of groups with methane; -10.8; -10.6; 7.8
CC(=O)OC(Cl)PBr + hydrogen chloride, Cl ⇌ CC(=O)OCPBr + chlorine, ClCl: reverse of the chlorination of a saturated carbon; 28.2; 27.7; -20.3
O=C(CCl)OCPBr + hydrogen chloride, Cl ⇌ CC(=O)OCPBr + chlorine, ClCl: reverse of the chlorination of a saturated carbon; 22.3; 21.2; -15.6
O=C(CCl)OCPC(=O)O + hydrogen chloride, Cl ⇌ CC(=O)OCPC(=O)O + chlorine, ClCl: reverse of the chlorination of a saturated carbon; 22.8; 22.6; -16.6
COC(=O)PCOC(C)=O + water, O ⇌ CC(=O)OCPC(=O)O + methanol, CO: reverse of the esterification with methanol; 5.4; 5.0; -3.6
acetic acid, CC(=O)O + O=C(O)PCO ⇌ CC(=O)OCPC(=O)O + water, O: reverse of the hydrolysis of the C(=O)-O bond; -2.5; -0.6; 0.4
ethane, CC + O=COCPC(=O)O ⇌ CC(=O)OCPC(=O)O + methane, C: reverse of the exchange of groups with methane; -10.2; -9.0; 6.6
CNC(=O)PCOC(C)=O + water, O ⇌ CC(=O)OCPC(=O)O + methylamine, CN: reverse of the condensation of the acid with methylamine; 7.7; 7.0; -5.1
CC(=O)OC(Cl)PC(=O)O + hydrogen chloride, Cl ⇌ CC(=O)OCPC(=O)O + chlorine, ClCl: reverse of the chlorination of a saturated carbon; 27.1; 27.4; -20.1
isobutane, CC(C)C + CPOC(C)=O ⇌ CC(=O)OPCC(C)C + methane, C: reverse of the exchange of groups with methane; -1.8; 0.0; -0.0
CC(=O)OPC(Cl)C(C)C + hydrogen chloride, Cl ⇌ CC(=O)OPCC(C)C + chlorine, ClCl: reverse of the chlorination of a saturated carbon; 28.7; 27.9; -20.5
CC(=O)OPCC(C)(C)Cl + hydrogen chloride, Cl ⇌ CC(=O)OPCC(C)C + chlorine, ClCl: reverse of the chlorination of a saturated carbon; 32.7; 31.9; -23.4
propane, CCC + CCPOC(C)=O ⇌ CC(=O)OPCC(C)C + methane, C: reverse of the exchange of groups with methane; -4.3; -2.0; 1.5
CC(=O)OPCN + 2 water, O ⇌ CC(=O)OPC[N+](=O)[O-] + 3 hydrogen, [H][H]: reverse of the reduction of the nitro group with hydrogen; 103.1; 100.2; -73.5
ethane, CC + O=COPC[N+](=O)[O-] ⇌ CC(=O)OPC[N+](=O)[O-] + methane, C: reverse of the exchange of groups with methane; -11.4; -10.8; 7.9
O=C(CCl)OPC[N+](=O)[O-] + hydrogen chloride, Cl ⇌ CC(=O)OPC[N+](=O)[O-] + chlorine, ClCl: reverse of the chlorination of a saturated carbon; 22.3; 21.4; -15.7
CC(=O)OPC(Cl)[N+](=O)[O-] + hydrogen chloride, Cl ⇌ CC(=O)OPC[N+](=O)[O-] + chlorine, ClCl: reverse of the chlorination of a saturated carbon; 23.5; 23.0; -16.8
neopentane, CC(C)(C)C + CPBr ⇌ CC(C)(C)CPBr + methane, C: reverse of the exchange of groups with methane; -0.8; -0.2; 0.1
isobutane, CC(C)C + CCPBr ⇌ CC(C)(C)CPBr + methane, C: reverse of the exchange of groups with methane; -4.0; -2.1; 1.6
CC(C)(C)C(Cl)PBr + hydrogen chloride, Cl ⇌ CC(C)(C)CPBr + chlorine, ClCl: reverse of the chlorination of a saturated carbon; 28.0; 27.0; -19.8
CC(C)(CCl)CPBr + hydrogen chloride, Cl ⇌ CC(C)(C)CPBr + chlorine, ClCl: reverse of the chlorination of a saturated carbon; 29.1; 28.2; -20.7
CC(C)(C)CPC=O + hydrogen, [H][H] ⇌ CC(C)(C)CPCO: reverse of the loss of hydrogen from the alcohol; -16.7; -8.3; 6.0
neopentane, CC(C)(C)C + CPCO ⇌ CC(C)(C)CPCO + methane, C: reverse of the exchange of groups with methane; -0.7; 0.1; -0.1
ethane, CC + CC(C)CPCO ⇌ CC(C)(C)CPCO + methane, C: reverse of the exchange of groups with methane; -5.0; -3.7; 2.7
CC(C)(CCl)CPCO + hydrogen chloride, Cl ⇌ CC(C)(C)CPCO + chlorine, ClCl: reverse of the chlorination of a saturated carbon; 28.5; 27.8; -20.4
CC(C)(C)C(Cl)PCO + hydrogen chloride, Cl ⇌ CC(C)(C)CPCO + chlorine, ClCl: reverse of the chlorination of a saturated carbon; 29.2; 28.3; -20.8
CC(C)(Cl)CP + hydrogen chloride, Cl ⇌ CC(C)CP + chlorine, ClCl: reverse of the chlorination of a saturated carbon; 33.0; 32.0; -23.5
CC(CP)CCl + hydrogen chloride, Cl ⇌ CC(C)CP + chlorine, ClCl: reverse of the chlorination of a saturated carbon; 28.7; 28.0; -20.5
isobutane, CC(C)C + methylphosphine, CP ⇌ CC(C)CP + methane, C: reverse of the exchange of groups with methane; -1.6; -0.6; 0.4
CC(CCl)PCF + hydrogen chloride, Cl ⇌ CC(C)PCF + chlorine, ClCl: reverse of the chlorination of a saturated carbon; 28.2; 27.6; -20.2
ethane, CC + CCPCF ⇌ CC(C)PCF + methane, C: reverse of the exchange of groups with methane; -3.7; -2.6; 1.9
CC(C)(Cl)PCF + hydrogen chloride, Cl ⇌ CC(C)PCF + chlorine, ClCl: reverse of the chlorination of a saturated carbon; 30.3; 29.4; -21.5
ethane, CC + CPC ⇌ CCPC + methane, C: reverse of the exchange of groups with methane; -1.5; -0.9; 0.6
CPC(C)Cl + hydrogen chloride, Cl ⇌ CCPC + chlorine, ClCl: reverse of the chlorination of a saturated carbon; 30.0; 29.1; -21.4
CCPCCl + hydrogen chloride, Cl ⇌ CCPC + chlorine, ClCl: reverse of the chlorination of a saturated carbon; 27.1; 26.4; -19.4
CN(CP)CCl + hydrogen chloride, Cl ⇌ CN(C)CP + chlorine, ClCl: reverse of the chlorination of a saturated carbon; 34.2; 33.9; -24.9
CN(C)C(P)Cl + hydrogen chloride, Cl ⇌ CN(C)CP + chlorine, ClCl: reverse of the chlorination of a saturated carbon; 34.5; 33.9; -24.9
methyl acetate, COC(C)=O + CPCl ⇌ COC(=O)CPCl + methane, C: reverse of the exchange of groups with methane; -1.1; 1.6; -1.2
CCPCl + methyl formate, COC=O ⇌ COC(=O)CPCl + methane, C: reverse of the exchange of groups with methane; -8.7; -6.7; 4.9
COC(=O)C(Cl)PCl + hydrogen chloride, Cl ⇌ COC(=O)CPCl + chlorine, ClCl: reverse of the chlorination of a saturated carbon; 23.7; 23.1; -16.9
O=C(CPCl)OCCl + hydrogen chloride, Cl ⇌ COC(=O)CPCl + chlorine, ClCl: reverse of the chlorination of a saturated carbon; 26.4; 25.7; -18.8
methanol, CO + O=C(O)CPCl ⇌ COC(=O)CPCl + water, O: reverse of the hydrolysis of the C(=O)-O bond; -5.5; -4.3; 3.1